# Calculated reaction enthalpies from bond strengths (isolated molecules, 298.15 K, bond dissociation enthalpies in kJ/mol, from a machine-learned potential, ±2 kJ/mol)

O=C(O)c1cccc(NCCl)c1 + OO -> O + O=C(O)c1cccc(NC(O)Cl)c1: ΔH -282.2 kJ/mol
  broken: H-C in O=C(O)c1cccc(NCCl)c1 397.4, O-O in OO 209.5
  formed: H-O in O 496.4, C-O in O=C(O)c1cccc(NC(O)Cl)c1 392.7

COCNC(=O)NCc1ccccc1 + Cl -> COCNC(=O)NCCl + c1ccccc1: ΔH 32.0 kJ/mol
  broken: C-C in COCNC(=O)NCc1ccccc1 402.5, Cl-H in Cl 431.1
  formed: C-Cl in COCNC(=O)NCCl 330.6, C-H in c1ccccc1 471.0